# Reaction enthalpies from bond strengths (calculated, gas phase, 298.15 K, bond dissociation enthalpies in kJ/mol, from a machine-learned potential, ±1.9 kJ/mol)

N#CCC(O)CO + N (ammonia) → N#CCN + OCCO (ethylene glycol); broken C-C in N#CCC(O)CO 335.6, N-H in N (ammonia) 448.6; formed C-N in N#CCN 325.7, C-H in OCCO (ethylene glycol) 394.7; ΔH 784.2 - 720.4 = 63.8 kJ/mol